**Enthalpies of isomers, calculated (isolated molecules, 298.15 K, from a machine-learned potential, ±0.01 eV)**

**C8H12NOP**

isomer	ΔH relative to the lowest isomer listed (eV)
CP(C)/C=N/Cc1ccco1	0.000
CP(C)/C=N\Cc1ccco1	0.107

**C11H10F3N**

isomer	ΔH relative to the lowest isomer listed (eV)
FC(F)(F)c1ccc(/C=N/C2CC2)cc1	0.000
FC(F)(F)c1ccc(/C=N\C2CC2)cc1	0.253

**C8H16**

isomer	ΔH relative to the lowest isomer listed (eV)
CCC/C=C/C(C)C	0.000
CCC/C=C\C(C)C	0.047

**C11H16N2O4S**

isomer	ΔH relative to the lowest isomer listed (eV)
N[C@H](O)c1ccccc1S(=O)(=O)[C@@H]1CCOCN1	0.000
N[C@H](O)c1ccccc1S(=O)(=O)[C@H]1CCOCN1	0.014